Distorted molecules: calculated positions (Å), relaxed positions (Å), forces (kcal/mol/Å, ±0.2) and work on the way back, half of force times distance (kcal/mol); atoms in the order of the SMILES, hydrogens last

COc1ccc([SiH2]CC2CCC2)cc1

32
positions, relaxed positions, forces, work
C 4.408 2.178 0.982 4.394 2.211 1.147 35.0 -18.1 133.4 10.5
O 3.204 2.576 0.445 3.246 2.612 0.424 61.2 21.5 21.1 1.5
C 2.413 1.609 0.096 2.477 1.625 -0.104 -64.1 -32.7 -85.4 6.2
C 1.445 2.186 -0.785 1.357 2.049 -0.826 -82.6 -259.1 -2.9 21.4
C 0.380 1.227 -1.381 0.514 1.116 -1.399 179.1 -64.6 121.4 14.5
C 0.649 -0.319 -1.178 0.745 -0.264 -1.275 26.2 143.5 -4.8 5.4
Si -0.371 -1.492 -1.923 -0.431 -1.515 -1.991 -66.6 -59.1 -27.7 3.6
C -2.135 -1.209 -1.302 -2.173 -1.269 -1.350 -12.8 -86.0 -13.9 3.2
C -2.306 -1.408 0.267 -2.307 -1.402 0.157 -11.9 -75.2 -157.4 8.4
C -1.625 -0.479 1.062 -1.704 -0.316 1.081 40.9 184.8 41.2 13.8
C -2.902 -0.549 1.878 -2.911 -0.518 2.022 64.7 61.5 274.0 20.4
C -3.656 -1.068 0.868 -3.675 -1.120 0.823 -118.5 -76.0 -136.9 6.2
C 1.812 -0.685 -0.530 1.870 -0.658 -0.551 -59.4 33.7 -5.5 -1.2
C 2.585 0.198 0.153 2.738 0.266 0.033 76.7 24.1 7.3 6.2
H 4.872 3.046 1.488 4.875 3.126 1.475 -4.1 0.0 -22.4 0.1
H 4.151 1.589 2.080 4.123 1.609 2.015 16.9 17.3 -71.8 2.3
H 5.239 1.630 0.450 5.081 1.646 0.513 -37.6 8.6 -5.1 2.9
H 1.307 3.123 -0.848 1.174 3.110 -0.918 -13.6 154.7 -14.5 0.4
H -0.252 1.523 -2.075 -0.348 1.473 -1.951 -73.2 34.1 -65.4 -1.4
H -0.593 -1.373 -3.386 -0.447 -1.430 -3.470 10.2 0.8 -1.8 0.8
H 0.102 -2.895 -1.598 0.060 -2.858 -1.602 -1.0 12.6 -3.0 0.3
H -2.325 -0.220 -1.619 -2.531 -0.282 -1.663 -15.7 30.1 -1.7 0.7
H -2.825 -1.951 -2.023 -2.821 -1.997 -1.849 33.8 41.9 48.8 3.3
H -1.984 -2.409 0.487 -1.951 -2.383 0.484 -5.2 -18.0 5.1 -0.3
H -0.568 -0.408 1.557 -0.700 -0.464 1.474 -46.4 -20.0 -26.4 4.7
H -1.754 0.636 0.463 -1.749 0.660 0.596 16.1 -61.8 33.4 1.5
H -2.561 -1.416 2.819 -2.701 -1.279 2.773 -32.8 46.0 -60.7 6.8
H -3.288 0.367 2.639 -3.332 0.357 2.511 22.7 -48.6 -50.8 3.0
H -4.323 -0.403 0.181 -4.205 -0.344 0.270 39.0 -7.5 28.3 3.3
H -4.361 -1.975 0.899 -4.345 -1.959 0.998 24.2 26.3 20.7 1.4
H 2.021 -1.698 -0.508 2.084 -1.712 -0.429 16.5 -41.5 3.1 0.9
H 3.573 -0.295 0.339 3.598 -0.086 0.582 -17.8 26.7 20.1 5.0

Sum of the work: 156.1 kcal/mol. Energy above the relaxed shape: 161.4 kcal/mol

CC(=O)N/C=N/OC(=O)CBr

18
positions, relaxed positions, forces, work
C 2.742 -2.309 1.843 2.776 -2.325 1.749 42.3 -94.5 -132.3 7.7
C 1.507 -2.176 1.016 1.481 -2.092 1.022 -123.1 30.1 -13.5 2.8
O 0.699 -3.027 0.629 0.757 -2.975 0.623 64.1 22.9 19.0 2.4
N 1.004 -0.752 0.821 1.175 -0.756 0.824 295.3 -102.1 167.6 25.7
C 0.090 -0.316 0.189 0.041 -0.359 0.156 -252.6 -86.0 -147.7 10.5
N -0.269 0.831 0.028 -0.172 0.891 0.012 23.3 125.9 5.9 4.9
O -1.370 0.917 -0.782 -1.397 1.036 -0.687 -28.2 56.5 -0.4 3.7
C -1.621 2.299 -0.981 -1.646 2.327 -1.025 -66.2 -38.0 -79.7 2.0
O -0.960 3.249 -0.837 -0.964 3.269 -0.756 46.1 23.8 37.2 1.7
C -2.921 2.459 -1.856 -2.937 2.385 -1.796 41.2 -195.8 35.6 8.0
Br -2.500 1.666 -3.663 -2.625 1.808 -3.621 -9.0 21.0 23.1 2.5
H 2.915 -1.685 2.611 2.842 -1.707 2.643 0.4 49.7 61.0 0.4
H 2.772 -3.466 2.115 2.840 -3.373 2.018 9.0 61.7 -12.1 3.8
H 3.626 -2.006 0.962 3.611 -2.071 1.097 -47.6 -28.2 60.3 5.3
H 1.734 -0.075 1.090 1.789 -0.038 1.169 -15.4 -7.8 -0.4 -0.6
H -0.692 -1.099 -0.193 -0.603 -1.150 -0.206 38.2 17.8 8.1 1.2
H -3.678 1.720 -1.419 -3.687 1.720 -1.384 20.9 19.9 -19.4 -0.4
H -3.357 3.323 -1.838 -3.282 3.410 -1.839 -38.8 123.0 -12.3 3.9

Sum of the work: 85.5 kcal/mol. Energy above the relaxed shape: 85.8 kcal/mol